# Conformers (computed, isolated molecules, atoms numbered as in the SMILES, hydrogens last, ±0.1 kcal/mol)

## CC(C)(C)c1c(OC(F)(F)F)cc(Br)c(/C=N/O)c1Br

conformer: shape | energy above the lowest (kcal/mol)
- 1: C1-C2-C5-C6 121°; C5-C6-O7-C8 104°; C6-O7-C8-F9 71°; C13-C15-C16-N17 65°; C16-N17-O18-H32 -179° | 0.00
- 2: C1-C2-C5-C6 -5°; C5-C6-O7-C8 -102°; C6-O7-C8-F9 51°; C13-C15-C16-N17 69°; C16-N17-O18-H32 -180° | 0.10

## CC(C)(C)c1c(OC(F)(F)F)cc(Br)c(/C=N\O)c1Br

- 1: C1-C2-C5-C6 5°; C5-C6-O7-C8 103°; C6-O7-C8-F9 -171°; C13-C15-C16-N17 74°; C16-N17-O18-H32 -179° | 0.00
- 2: C1-C2-C5-C6 115°; C5-C6-O7-C8 -102°; C6-O7-C8-F9 -69°; C13-C15-C16-N17 77°; C16-N17-O18-H32 -180° | 0.01

## CC(C)(C)c1c(OC(F)F)ccc(/C=N/O)c1Br

- 1: C1-C2-C5-C6 116°; C5-C6-O7-C8 -103°; C6-O7-C8-F9 51°; C12-C13-C14-N15 28°; C14-N15-O16-H32 -178° | 0.00
- 2: C1-C2-C5-C6 56°; C5-C6-O7-C8 143°; C6-O7-C8-F9 -151°; C12-C13-C14-N15 29°; C14-N15-O16-H32 -177° | 0.45
- 3: C1-C2-C5-C6 118°; C5-C6-O7-C8 -101°; C6-O7-C8-F9 -79°; C12-C13-C14-N15 24°; C14-N15-O16-H32 -178° | 0.53
- 4: C1-C2-C5-C6 175°; C5-C6-O7-C8 -151°; C6-O7-C8-F9 46°; C12-C13-C14-N15 28°; C14-N15-O16-H32 -178° | 1.94

## CC(C)(C)c1c(OC(F)F)ccc(/C=N\O)c1Br

- 1: C1-C2-C5-C6 115°; C5-C6-O7-C8 -137°; C6-O7-C8-F9 -96°; C12-C13-C14-N15 -50°; C14-N15-O16-H32 -177° | 0.00
- 2: C1-C2-C5-C6 117°; C5-C6-O7-C8 137°; C6-O7-C8-F9 96°; C12-C13-C14-N15 -49°; C14-N15-O16-H32 -176° | 0.11
- 3: C1-C2-C5-C6 -179°; C5-C6-O7-C8 141°; C6-O7-C8-F9 78°; C12-C13-C14-N15 -49°; C14-N15-O16-H32 -176° | 1.84

## CC(C)(C)c1c(S(N)(=O)=O)nsc1CCOc1nncs1

- 1: C1-C2-C5-C6 77°; C5-C6-S7-N8 -165°; C6-S7-N8-H31 67°; S12-C13-C14-C15 -97°; C13-C14-C15-O16 -179° | 0.00
- 2: C1-C2-C5-C6 44°; C5-C6-S7-N8 164°; C6-S7-N8-H31 59°; S12-C13-C14-C15 80°; C13-C14-C15-O16 70° | 0.48
- 3: C1-C2-C5-C6 107°; C5-C6-S7-N8 -177°; C6-S7-N8-H31 -64°; S12-C13-C14-C15 80°; C13-C14-C15-O16 180° | 0.65
- 4: C1-C2-C5-C6 175°; C5-C6-S7-N8 177°; C6-S7-N8-H31 -68°; S12-C13-C14-C15 -78°; C13-C14-C15-O16 -60° | 1.15
- 5: C1-C2-C5-C6 173°; C5-C6-S7-N8 167°; C6-S7-N8-H31 -70°; S12-C13-C14-C15 -88°; C13-C14-C15-O16 -179° | 1.88

## CC(C)(C)c1c([N+](=O)[O-])ccc(C#N)c1Oc1ccnnc1

- 1: C1-C2-C5-C6 5°; C5-C6-N7-O8 74°; C12-C15-O16-C17 71°; C15-O16-C17-C18 14° | 0.00
- 2: C1-C2-C5-C6 122°; C5-C6-N7-O8 73°; C12-C15-O16-C17 69°; C15-O16-C17-C18 -161° | 0.12
- 3: C1-C2-C5-C6 1°; C5-C6-N7-O8 -100°; C12-C15-O16-C17 67°; C15-O16-C17-C18 -160° | 0.13
- 4: C1-C2-C5-C6 24°; C5-C6-N7-O8 -119°; C12-C15-O16-C17 81°; C15-O16-C17-C18 5° | 0.42